Heats of reaction (computed, gas phase, 298.15 K, machine-learned potential, ±0.03 eV)

reaction                                                       type                             heat of reaction (eV)  ΔG (eV)
CC(=O)CCPC(=O)O + C (methane) → CC(C)=O (acetone) + CCPC(=O)O  exchange of groups with methane  0.152                  0.044
CC(=O)CCPC(=O)O + C (methane) → CC (ethane) + O=CCCPC(=O)O     exchange of groups with methane  0.473                  0.444